Cross cut from germanium, Ge27H38, heated, 1.5 ps at each temperature, computed

| temperature (K) | bonds left from before heating | pieces | outcome |
| --- | --- | --- | --- |
| 300 | 100% | 1 | holds its shape |
| 700 | 100% | 1 | holds its shape |
| 1100 | 100% | 1 | holds its shape |
| 1600 | 100% | 1 | holds its shape |
| 2200 | 99% | 1 | holds its shape |